**Computed geometry (gas phase, Å, at the energy minimum)**

26
C9H13NO2S
H -0.352 -0.390 3.774
C -0.333 0.084 -0.064
C -1.472 -0.360 0.601
H -2.675 -3.011 0.163
H 1.687 0.367 2.637
H -1.785 -2.554 -1.327
H 2.627 1.251 0.671
O -4.059 -0.613 0.491
H -3.566 -2.708 -1.358
C -2.702 -2.434 -0.757
C -0.355 -0.268 2.700
C 1.987 1.254 -1.304
S -2.909 -0.724 -0.357
N 1.997 0.759 0.059
H 3.646 2.609 -1.030
C -1.514 -0.540 1.975
H -2.427 -0.858 2.454
H 1.715 0.435 -1.971
O -2.832 0.018 -1.583
C 0.826 0.351 0.669
H 3.374 2.125 -2.700
C 0.794 0.164 2.061
H 1.236 2.041 -1.436
C 3.362 1.774 -1.671
H 4.109 0.989 -1.566
H -0.377 0.238 -1.132
SMILES: CCNc1cccc(S(C)(=O)=O)c1

24
C9H13NS
C -0.098 -0.226 0.482
H 0.550 -1.868 -2.940
S -1.126 -2.398 1.665
H -2.143 -4.017 0.194
C 0.742 4.060 0.644
H -0.742 2.514 0.877
H 1.138 0.495 -2.590
H 0.385 4.634 1.496
H 0.862 2.383 -1.213
N 0.838 1.853 -0.358
H 0.309 4.495 -0.258
H -1.895 -4.595 1.849
C 0.466 0.529 -0.543
H -0.292 0.220 1.448
C -0.422 -1.573 0.280
H -0.523 -4.541 0.731
H -0.435 -3.209 -1.129
C -1.445 -4.045 1.027
H 1.825 4.160 0.588
C -0.191 -2.173 -0.952
H 0.785 2.187 1.688
C 0.368 -1.409 -1.978
C 0.347 2.603 0.780
C 0.695 -0.081 -1.788
SMILES: CCNc1cccc(SC)c1